**Enthalpies of homolysis, calculated (gas phase, 298.15 K, ±2 kJ/mol)**

**C=C(C)c1nccc(OC(F)(F)F)n1**

bond,radicals formed,enthalpy of homolysis (kJ/mol)
C-F,C=C(C)c1nccc(O[C](F)F)n1 + [F] (fluorine atom),529.6
C-H,C=C(C)c1nc[c]c(OC(F)(F)F)n1 + [H] (hydrogen atom),488.8
C-C,C=[C]C + FC(F)(F)Oc1ccn[c]n1,477.2
C-H,[CH]=C(C)c1nccc(OC(F)(F)F)n1 + [H] (hydrogen atom),472.3
C-O,C=C(C)c1n[c]ccn1 + [O]C(F)(F)F,457.3
C-H,C=C(C)c1n[c]cc(OC(F)(F)F)n1 + [H] (hydrogen atom),449.8
C-C,C=[C]c1nccc(OC(F)(F)F)n1 + [CH3] (methyl radical),435.5
C-O,C=C(C)c1nccc([O])n1 + F[C](F)F,382.7
C-H,[CH2]C(=C)c1nccc(OC(F)(F)F)n1 + [H] (hydrogen atom),373.7

**C=C(C)c1ncccn1**

bond,radicals formed,enthalpy of homolysis (kJ/mol)
C-H,C=C(C)c1nc[c]cn1 + [H] (hydrogen atom),479.9
C-H,[CH]=C(C)c1ncccn1 + [H] (hydrogen atom),471.5
C-C,C=[C]C + [c]1ncccn1,469.9
C-H,C=C(C)c1n[c]ccn1 + [H] (hydrogen atom),442.2
C-C,C=[C]c1ncccn1 + [CH3] (methyl radical),432.7
C-H,[CH2]C(=C)c1ncccn1 + [H] (hydrogen atom),372.3